## Bond lengths and angles, calculated (gas phase, atoms numbered as in the SMILES, hydrogens last)

### CC(C)(C)COC(=O)[C@@H](N)C=O

bond     length (Å)
C1-C2    1.527
C2-C3    1.526
C2-C4    1.526
C2-C5    1.518
C5-O6    1.443
O6-C7    1.336
C7=O8    1.202
C7-C9    1.521
C9-N10   1.436
C9-C11   1.522
C11=O12  1.204

angle       value (degrees)
C1-C2-C3    109.7
C1-C2-C4    109.7
C1-C2-C5    106.9
C3-C2-C4    110.1
C3-C2-C5    110.2
C4-C2-C5    110.2
C2-C5-O6    108.8
C5-O6-C7    115.3
O6-C7-O8    124.9
O6-C7-C9    110.8
O8-C7-C9    124.3
C7-C9-N10   112.4
C7-C9-C11   108.8
N10-C9-C11  113.1

### CC(=O)Oc1ccc2cccc(C(C)(C)C)c2c1

bond     length (Å)
C1-C2    1.498
C2=O3    1.199
C2-O4    1.363
O4-C5    1.393
C5:C6    1.403
C6:C7    1.368
C7:C8    1.417
C8:C9    1.415
C9:C10   1.364
C10:C11  1.411
C11:C12  1.379
C12-C13  1.534
C13-C14  1.537
C13-C15  1.538
C13-C16  1.532
C12:C17  1.441
C17:C18  1.420
C18:C5   1.367
C17:C8   1.426

angle       value (degrees)
C1-C2-O3    125.9
C1-C2-O4    109.7
O3-C2-O4    124.4
C2-O4-C5    119.2
O4-C5-C6    115.9
O4-C5-C18   121.8
C6-C5-C18   122.3
C5-C6-C7    118.3
C6-C7-C8    121.4
C7-C8-C9    119.6
C7-C8-C17   120.1
C9-C8-C17   120.3
C8-C9-C10   119.8
C9-C10-C11  120.1

### CN[C@@]1(B(O)O)NCCC[C@@H]1C

bond     length (Å)
C1-N2    1.463
N2-C3    1.469
C3-B4    1.609
B4-O5    1.362
B4-O6    1.359
C3-N7    1.476
N7-C8    1.464
C8-C9    1.524
C9-C10   1.522
C10-C11  1.529
C11-C12  1.525
C11-C3   1.549

angle       value (degrees)
C1-N2-C3    115.3
N2-C3-B4    105.5
N2-C3-N7    109.7
N2-C3-C11   107.2
B4-C3-N7    112.9
B4-C3-C11   110.2
N7-C3-C11   111.0
C3-B4-O5    122.6
C3-B4-O6    118.3
O5-B4-O6    119.0
C3-N7-C8    114.7
N7-C8-C9    113.0
C8-C9-C10   110.0
C9-C10-C11  111.9

### C#CN(NCO)c1onc([C@@H](C)c2ncno2)c1C(F)(F)F

bond     length (Å)
C1#C2    1.204
C2-N3    1.352
N3-N4    1.407
N4-C5    1.457
C5-O6    1.392
N3-C7    1.368
C7:O8    1.327
O8:N9    1.406
N9:C10   1.305
C10-C11  1.504
C11-C12  1.531
C11-C13  1.495
C13:N14  1.296
N14:C15  1.372
C15:N16  1.301
N16:O17  1.403
C10:C18  1.429
C18-C19  1.483
C19-F20  1.336
C19-F21  1.342
C19-F22  1.345
C18:C7   1.369
O17:C13  1.335

angle        value (degrees)
C1-C2-N3     176.1
C2-N3-N4     120.1
C2-N3-C7     121.3
N4-N3-C7     115.8
N3-N4-C5     112.6
N4-C5-O6     110.4
N3-C7-O8     115.9
N3-C7-C18    133.3
O8-C7-C18    110.8
C7-O8-N9     108.8
O8-N9-C10    105.7
N9-C10-C11   118.5
N9-C10-C18   111.9
C11-C10-C18  129.5

### C=C[C@@H](OC/C=C\OC)c1ccc([N+](=O)[O-])cc1

bond     length (Å)
C1=C2    1.332
C2-C3    1.503
C3-O4    1.417
O4-C5    1.429
C5-C6    1.495
C6=C7    1.334
C7-O8    1.359
O8-C9    1.419
C3-C10   1.512
C10:C11  1.392
C11:C12  1.390
C12:C13  1.384
C13-N14  1.467
N14=O15  1.223
N14-O16  1.223
C13:C17  1.388
C17:C18  1.386
C18:C10  1.397

angle        value (degrees)
C1-C2-C3     123.3
C2-C3-O4     110.4
C2-C3-C10    111.3
O4-C3-C10    108.5
C3-O4-C5     112.6
O4-C5-C6     111.7
C5-C6-C7     124.5
C6-C7-O8     122.6
C7-O8-C9     113.9
C3-C10-C11   121.5
C3-C10-C18   119.0
C11-C10-C18  119.5
C10-C11-C12  120.4
C11-C12-C13  118.7

### O=C(O)c1ccc(S)nn1

bond    length (Å)
O1=C2   1.200
C2-O3   1.332
C2-C4   1.500
C4:C5   1.397
C5:C6   1.370
C6:C7   1.406
C7-S8   1.749
C7:N9   1.333
N9:N10  1.329
N10:C4  1.324

angle      value (degrees)
O1-C2-O3   123.4
O1-C2-C4   122.2
O3-C2-C4   114.4
C2-C4-C5   121.0
C2-C4-N10  115.6
C5-C4-N10  123.4
C4-C5-C6   116.7
C5-C6-C7   117.2
C6-C7-S8   119.2
C6-C7-N9   123.5
S8-C7-N9   117.3
C7-N9-N10  118.5
N9-N10-C4  120.7